Proton affinities, calculated (gas phase, 298.15 K, from a machine-learned potential, ±2 kJ/mol)

**CC(CO)CCN(C)C**

| ion formed | atom | proton affinity (kJ/mol) |
| --- | --- | --- |
| CC(CO)CC[NH+](C)C | N | 998.6 |

**CC(CO)CC[N+](=O)[O-]**

| ion formed | atom | proton affinity (kJ/mol) |
| --- | --- | --- |
| CC(C[OH2+])CC[N+](=O)[O-] | O | 835.6 |

**CC(Cl)CCC(=O)O**

| ion formed | atom | proton affinity (kJ/mol) |
| --- | --- | --- |
| CC(Cl)CCC(O)=[OH+] | O | 828.5 |

**CC(Cl)CCC(N)=O**

| ion formed | atom | proton affinity (kJ/mol) |
| --- | --- | --- |
| CC(Cl)CCC(N)=[OH+] | O | 894.5 |